Geometry of NCc1cnccc1[N+](=O)[O-], C6H7N3O2 (computed, isolated molecules, Å, at the energy minimum):

18
C6H7N3O2
N -0.6568 0.9561 2.3738
C 0.2028 1.3124 1.2536
C -0.0359 0.5281 -0.0170
C -0.8823 1.0674 -0.9932
N -1.2093 0.4858 -2.1443
C -0.6662 -0.7064 -2.4026
C 0.2133 -1.3420 -1.5397
C 0.5062 -0.7109 -0.3424
N 1.4249 -1.4096 0.5680
O 2.2700 -2.1305 0.0635
O 1.2750 -1.2380 1.7705
H -1.6306 1.0338 2.1117
H -0.4865 -0.0047 2.6375
H 0.0379 2.3646 1.0213
H 1.2370 1.2130 1.5736
H -1.3177 2.0439 -0.8147
H -0.9401 -1.1678 -3.3412
H 0.6584 -2.2949 -1.7784

Rotational constants (GHz): 1.449, 1.186, 0.691